Computed forces (nN, ±0.014) and positions (pm), a distorted molecule. Atoms in the order of the SMILES, hydrogens last

COc1ccc(C(=O)/C=C/C(O)O)cc1

Energy above the relaxed shape: 93 zJ

Forces:
C1 -1.868 1.192 2.002
O2 1.245 -0.770 0.972
C3 0.398 0.726 -0.011
C4 -0.401 3.163 -0.473
C5 1.426 0.102 0.109
C6 -6.310 2.129 -4.400
C7 1.646 -3.377 0.794
O8 -0.252 -0.700 0.550
C9 2.003 4.870 1.196
C10 0.939 -3.925 2.877
C11 0.352 1.699 1.160
O12 -1.346 1.306 0.321
O13 0.409 1.301 -0.526
C14 1.514 -1.735 1.071
C15 -1.647 -1.371 -0.923
H16 0.536 -1.481 -1.860
H17 0.300 0.153 -0.243
H18 0.380 -0.017 -0.150
H19 -0.263 -1.926 0.074
H20 1.033 0.503 0.882
H21 -1.723 -0.663 -2.224
H22 -0.720 0.128 -1.009
H23 0.172 -0.239 -0.362
H24 1.388 -1.323 -0.313
H25 -0.790 -1.865 -0.303
H26 0.979 2.264 0.196
H27 0.598 -0.144 0.593

Positions:
C1 -172.1 392.1 -268.0
O2 -61.4 401.4 -182.5
C3 -22.3 287.9 -116.6
C4 90.5 296.5 -34.4
C5 132.5 188.1 37.5
C6 76.5 62.3 28.9
C7 121.3 -45.9 107.7
O8 212.2 -27.8 187.4
C9 63.9 -186.3 81.6
C10 95.2 -280.1 165.5
C11 44.2 -423.2 154.5
O12 -21.4 -461.5 273.6
O13 -41.4 -429.8 46.0
C14 -42.0 54.5 -55.4
C15 -86.9 166.3 -125.4
H16 -158.0 322.1 -344.9
H17 -189.4 491.2 -307.7
H18 -262.9 364.7 -211.9
H19 135.6 398.5 -26.2
H20 218.1 194.5 99.6
H21 7.2 -202.2 -3.2
H22 160.0 -262.0 253.2
H23 127.5 -492.6 148.4
H24 -91.7 -394.1 290.4
H25 -71.4 -518.5 41.3
H26 -96.3 -43.8 -66.7
H27 -174.8 157.2 -190.1